Calculated positions (bohr), a relaxed molecule. Atoms in the order of the SMILES, hydrogens last

## CN(C)/C=N/C(=O)CC(C)(C)C

C4=N5 E: N2 and C6 on opposite sides

Positions:
C1 4.845 0.252 5.958
N2 4.277 -2.069 4.628
C3 5.399 -4.361 5.593
C4 2.730 -2.107 2.636
N5 1.634 -0.106 1.747
C6 0.109 -0.581 -0.377
O7 -0.074 -2.615 -1.436
C8 -1.275 1.777 -1.197
C9 -3.143 1.581 -3.395
C10 -1.802 0.792 -5.827
C11 -5.257 -0.286 -2.779
C12 -4.297 4.202 -3.774
H13 4.203 0.119 7.912
H14 6.878 0.582 5.954
H15 3.882 1.795 5.016
H16 4.763 -4.725 7.521
H17 4.863 -5.947 4.405
H18 7.455 -4.202 5.606
H19 2.435 -3.960 1.790
H20 -2.229 2.505 0.486
H21 0.186 3.176 -1.630
H22 -3.134 0.796 -7.402
H23 -0.284 2.115 -6.283
H24 -0.998 -1.090 -5.650
H25 -6.650 -0.309 -4.300
H26 -4.517 -2.187 -2.539
H27 -6.229 0.264 -1.042
H28 -5.660 4.170 -5.321
H29 -5.274 4.833 -2.073
H30 -2.843 5.593 -4.232